**Computed geometry and vibrations of CC(=O)NC(=O)CC(=O)P(C)C, C7H12NO3P (isolated molecules, Å, at the energy minimum)**

24
CC(=O)NC(=O)CC(=O)P(C)C C7H12NO3P
H 2.4332 -0.6023 -2.8040
C 2.0503 -0.4224 -1.7996
H -2.0847 3.1957 1.6920
H -2.1298 3.1001 -0.0846
H 1.7812 -1.2645 1.7486
O -0.8859 -1.6102 0.4131
H 1.6393 0.2311 0.7983
O -0.2750 1.3839 -0.1740
P 1.2012 -1.9581 -1.2493
H -0.9230 -2.7616 -2.0542
H -3.0367 1.9378 0.9007
C -0.9399 1.5927 0.8177
H 0.1538 -2.3309 -3.3899
O 0.2121 -0.4481 3.4993
C 0.1945 -0.0332 2.3648
H 1.3820 0.4366 -1.8111
C -0.2099 -2.0222 -2.4110
H 2.9048 -0.2153 -1.1575
N -0.6985 0.9897 2.0388
H -0.7082 -1.0569 -2.4894
H -1.3024 1.2323 2.8087
C 0.2792 -1.3291 0.2285
C 1.0836 -0.5706 1.2795
C -2.1213 2.5256 0.8347

Harmonic vibrations (cm^-1): 27, 51, 56, 83, 97, 122, 147, 154, 183, 197, 216, 239, 250, 282, 355, 411, 428, 510, 548, 566, 606, 650, 681, 691, 740, 804, 836, 873, 891, 919, 951, 974, 1005, 1018, 1035, 1063, 1179, 1245, 1308, 1317, 1332, 1342, 1402, 1446, 1465, 1469, 1473, 1478, 1485, 1494, 1514, 1714, 1773, 1792, 3039, 3042, 3053, 3075, 3125, 3127, 3132, 3138, 3142, 3147, 3177, 3602
Zero-point energy: 495 kJ/mol
Entropy at 298.15 K (vibrations below 60 cm^-1 counted as 60): 508.8 J/(mol K)
Rotational constants (GHz): 1.192, 0.559, 0.468